## Calculated reaction enthalpies from bond strengths (gas phase, 298.15 K, bond dissociation enthalpies in kJ/mol, machine-learned potential, ±2 kJ/mol)

N#CCC(=O)OC[N+](=O)[O-] + N (ammonia) -> N#CCC(=O)OCN + O=[NH+][O-]
Broken: C-N in N#CCC(=O)OC[N+](=O)[O-] 243.8, N-H in N (ammonia) 448.6
Formed: C-N in N#CCC(=O)OCN 384.6, N-H in O=[NH+][O-] 294.5
ΔH = 692.4 - 679.1 = 13.3 kJ/mol